**Geometry of COB(OC=O)c1c[nH]c(NC(C)=O)c1, C8H11BN2O4, computed (gas phase, Å, at the energy minimum)**

Rotational constants (GHz): 1.254, 0.253, 0.211

26
COB(OC=O)c1c[nH]c(NC(C)=O)c1
C -2.821 1.799 -2.100
O -1.860 1.103 -2.872
B -0.826 0.430 -2.311
O 0.057 -0.210 -3.184
C -0.084 -0.173 -4.527
O 0.688 -0.720 -5.256
C -0.485 0.273 -0.821
C -1.122 0.743 0.318
N -0.426 0.332 1.414
C 0.654 -0.398 1.008
N 1.552 -0.947 1.926
C 1.472 -0.830 3.280
C 2.574 -1.501 4.055
O 0.571 -0.217 3.837
C 0.659 -0.462 -0.359
H -2.345 2.566 -1.490
H -3.512 2.272 -2.791
H -3.373 1.112 -1.459
H -0.956 0.393 -4.866
H -2.013 1.330 0.443
H -0.615 0.499 2.390
H 2.319 -1.463 1.536
H 2.125 -2.169 4.785
H 3.126 -0.736 4.598
H 3.262 -2.061 3.426
H 1.379 -0.965 -0.980